**Electron affinities of radicals (computed, gas phase, 298.15 K, machine-learned potential, ±0.5 kcal/mol)**

radical: anion, electron affinity (kcal/mol)
CC#CC=C[CH]C#N: CC#CC=C[CH-]C#N, 43.7
[O]c1cnc(O)nc1: [O-]c1cnc(O)nc1, 60.8
CC(=O)[C](C#N)NC(=O)c1ccccc1: CC(=O)[C-](C#N)NC(=O)c1ccccc1, 62.4
[O]c1ncc(O)cn1: [O-]c1ncc(O)cn1, 65.7
[CH2]C(=O)C(C#N)NC(=O)c1ccccc1: [CH2-]C(=O)C(C#N)NC(=O)c1ccccc1, 68.6
C#CC1=NC(F)=N[N]1: C#Cc1nc(F)n[n-]1, 85.9
CC(=O)C(C#N)[N]C(=O)c1ccccc1: CC(=O)C(C#N)[N-]C(=O)c1ccccc1, 89.0
[C]#Cc1nc(F)n[nH]1: [C-]#Cc1nc(F)n[nH]1, 92.1